## Enthalpies of isomers (computed, gas phase, 298.15 K)

### C8H12F3NO2 (±1 kJ/mol)

isomer                                      ΔH relative to the lowest isomer listed (kJ/mol)
C[C@@H]1C[C@@H](/C=N/O)[C@H](OC(F)(F)F)C1   0
C[C@@H]1C[C@H](/C=N\O)[C@H](OC(F)(F)F)C1    1
C[C@@H]1C[C@@H](/C=N\O)[C@@H](OC(F)(F)F)C1  2
C[C@@H]1C[C@@H](/C=N\O)[C@H](OC(F)(F)F)C1   3

### C14H16N2O2S (±1.2 kJ/mol)

isomer                                       ΔH relative to the lowest isomer listed (kJ/mol)
C=C[C@@]1(/C=N/O)CS[C@H](NC(=O)c2ccccc2)C1   0
C=C[C@@]1(/C=N/O)CS[C@@H](NC(=O)c2ccccc2)C1  9
C=C[C@@]1(/C=N\O)CS[C@H](NC(=O)c2ccccc2)C1   11
C=C[C@@]1(/C=N\O)CS[C@@H](NC(=O)c2ccccc2)C1  19

### C7H13FN4OS (±3 kJ/mol)

isomer                          ΔH relative to the lowest isomer listed (kJ/mol)
CCN(CF)COc1nc(CN)ns1            0
NCc1ncsc1[C@@H](CF)[C@@H](N)NO  118